Molecules relaxed and distorted, calculated positions (bohr). Atoms in the order of the SMILES, hydrogens last

**FC(F)[C@@H]1CC[C@@H]1[SiH3]**

Relaxed:
{"atoms": ["F", "C", "F", "C", "C", "C", "C", "Si", "H", "H", "H", "H", "H", "H", "H", "H", "H", "H"],
 "positions": [[3.161, 1.697, 2.175], [2.885, -0.866, 2.135], [5.202, -1.846, 1.601], [1.026, -1.645, 0.146], [1.315, -0.574, -2.546], [-1.594, -0.495, -2.732], [-1.719, -0.606, 0.214], [-2.366, 2.584, 1.621], [2.367, -1.457, 4.039], [1.001, -3.707, 0.116], [2.337, -1.718, -3.909], [2.119, 1.318, -2.498], [-2.434, 1.138, -3.663], [-2.354, -2.208, -3.58], [-3.109, -1.923, 0.978], [-1.834, 2.653, 4.359], [-5.088, 3.078, 1.226], [-0.917, 4.576, 0.321]]}

0.3262 hartree higher:
{"atoms": ["F", "C", "F", "C", "C", "C", "C", "Si", "H", "H", "H", "H", "H", "H", "H", "H", "H", "H"],
 "positions": [[3.139, 1.49, 2.318], [3.049, -0.679, 2.371], [5.195, -1.819, 1.376], [1.025, -1.776, 0.052], [1.686, -0.722, -2.484], [-1.545, -0.568, -2.475], [-1.94, -0.61, 0.428], [-2.709, 2.701, 1.296], [2.155, -1.565, 3.984], [0.665, -3.635, 0.285], [2.203, -1.517, -3.855], [2.181, 1.063, -2.272], [-2.27, 1.425, -3.88], [-2.008, -2.251, -3.656], [-3.112, -1.647, 0.943], [-1.501, 2.551, 4.569], [-4.928, 2.951, 1.106], [-0.885, 4.735, 0.119]]}

**N#CCC/C(O)=C\c1cccs1**

Relaxed:
{"atoms": ["N", "C", "C", "C", "C", "O", "C", "C", "C", "C", "C", "S", "H", "H", "H", "H", "H", "H", "H", "H", "H"],
 "positions": [[-2.995, -5.082, 0.803], [-3.871, -3.083, 0.862], [-4.91, -0.524, 0.95], [-2.865, 1.492, 0.535], [-1.759, 1.394, -2.056], [-3.59, 1.803, -3.833], [0.674, 1.027, -2.653], [2.685, 0.484, -0.833], [2.858, -1.435, 0.898], [5.138, -1.364, 2.318], [6.673, 0.59, 1.631], [5.348, 2.367, -0.725], [-6.364, -0.36, -0.495], [-5.802, -0.252, 2.784], [-1.373, 1.306, 1.933], [-3.759, 3.337, 0.77], [-2.854, 1.667, -5.487], [1.211, 1.161, -4.63], [1.427, -2.879, 1.091], [5.623, -2.721, 3.76], [8.503, 1.076, 2.376]]}

0.0126 hartree higher:
{"atoms": ["N", "C", "C", "C", "C", "O", "C", "C", "C", "C", "C", "S", "H", "H", "H", "H", "H", "H", "H", "H", "H"],
 "positions": [[-3.027, -5.086, 0.778], [-3.857, -3.123, 0.801], [-4.957, -0.545, 1.013], [-2.869, 1.477, 0.552], [-1.742, 1.336, -2.109], [-3.543, 1.842, -3.843], [0.641, 1.055, -2.647], [2.658, 0.451, -0.842], [2.841, -1.41, 0.934], [5.138, -1.308, 2.3], [6.68, 0.57, 1.639], [5.327, 2.374, -0.682], [-6.381, -0.291, -0.475], [-5.791, -0.239, 2.778], [-1.308, 1.286, 1.886], [-3.716, 3.33, 0.655], [-2.796, 1.616, -5.528], [1.236, 1.152, -4.625], [1.465, -2.821, 1.099], [5.631, -2.767, 3.747], [8.485, 1.056, 2.309]]}

**CC[C@@H]1N[C@@H]1CN**

0.4082 hartree higher:
{"atoms": ["C", "C", "C", "N", "C", "C", "N", "H", "H", "H", "H", "H", "H", "H", "H", "H", "H", "H", "H"],
 "positions": [[-4.314, -2.387, -0.071], [-2.822, -0.69, -1.004], [-0.434, -1.77, -0.752], [1.149, -1.227, 1.79], [1.944, -0.588, -0.577], [2.232, 3.044, -0.284], [4.637, 3.569, 1.515], [-4.558, -2.535, 2.22], [-6.627, -1.575, -0.149], [-5.022, -4.224, -0.86], [-2.801, 1.186, -0.609], [-2.813, -0.096, -3.333], [0.109, -3.622, -1.212], [2.252, -3.221, 2.357], [4.137, -1.211, -1.659], [0.744, 3.394, 0.045], [2.505, 3.246, -1.992], [3.93, 2.355, 2.919], [4.904, 5.536, 0.994]]}

Relaxed:
{"atoms": ["C", "C", "C", "N", "C", "C", "N", "H", "H", "H", "H", "H", "H", "H", "H", "H", "H", "H", "H"],
 "positions": [[-4.678, -2.307, 0.072], [-2.661, -0.569, -1.023], [-0.067, -1.678, -0.683], [1.115, -1.327, 1.814], [2.294, -0.202, -0.449], [2.427, 2.628, -0.467], [4.494, 3.403, 1.196], [-4.333, -2.618, 2.076], [-6.558, -1.501, -0.145], [-4.662, -4.138, -0.872], [-2.748, 1.263, -0.091], [-3.005, -0.255, -3.034], [0.158, -3.536, -1.524], [2.064, -2.906, 2.333], [4.002, -1.108, -1.124], [0.597, 3.408, 0.082], [2.847, 3.281, -2.377], [4.074, 2.849, 2.98], [4.642, 5.308, 1.232]]}

**C/N=C(/Cc1ccc(OC)cc1)P(C)C**

0.0173 hartree higher:
{"atoms": ["C", "N", "C", "C", "C", "C", "C", "C", "O", "C", "C", "C", "P", "C", "C", "H", "H", "H", "H", "H", "H", "H", "H", "H", "H", "H", "H", "H", "H", "H", "H", "H", "H"],
 "positions": [[5.631, -1.544, 4.837], [4.978, 0.29, 2.909], [2.829, 1.366, 3.004], [2.285, 3.183, 0.948], [0.66, 2.01, -1.166], [1.355, -0.241, -2.138], [-0.141, -1.368, -4.112], [-2.328, -0.18, -4.963], [-3.777, -1.037, -6.844], [-3.183, -3.4, -7.938], [-2.973, 2.1, -3.91], [-1.619, 3.239, -1.993], [0.417, 0.708, 5.577], [-2.209, 2.702, 4.677], [-0.759, -2.391, 4.276], [4.603, -1.446, 6.578], [7.669, -1.407, 5.195], [5.346, -3.483, 3.952], [4.053, 3.759, 0.164], [1.275, 4.901, 1.603], [2.958, -1.24, -1.5], [0.466, -3.143, -4.816], [-4.642, -3.727, -9.328], [-1.323, -3.234, -8.822], [-3.133, -4.921, -6.516], [-4.701, 3.052, -4.652], [-2.05, 5.096, -1.21], [-1.625, 4.739, 4.988], [-2.914, 2.461, 2.758], [-3.767, 2.221, 6.03], [0.664, -3.822, 4.421], [-2.391, -2.948, 5.46], [-1.474, -2.2, 2.391]]}

Relaxed:
{"atoms": ["C", "N", "C", "C", "C", "C", "C", "C", "O", "C", "C", "C", "P", "C", "C", "H", "H", "H", "H", "H", "H", "H", "H", "H", "H", "H", "H", "H", "H", "H", "H", "H", "H"],
 "positions": [[5.662, -1.604, 4.805], [4.969, 0.28, 2.935], [2.8, 1.34, 3.025], [2.216, 3.207, 0.942], [0.616, 2.033, -1.115], [1.293, -0.268, -2.185], [-0.138, -1.376, -4.098], [-2.302, -0.159, -4.969], [-3.844, -1.069, -6.812], [-3.158, -3.403, -7.918], [-3.002, 2.158, -3.926], [-1.553, 3.23, -2.029], [0.441, 0.655, 5.537], [-2.206, 2.735, 4.703], [-0.807, -2.357, 4.315], [4.571, -1.49, 6.56], [7.659, -1.387, 5.24], [5.41, -3.482, 3.992], [4.026, 3.817, 0.167], [1.251, 4.869, 1.689], [2.975, -1.22, -1.515], [0.453, -3.164, -4.88], [-4.592, -3.803, -9.328], [-1.311, -3.283, -8.828], [-3.132, -4.916, -6.515], [-4.684, 3.081, -4.627], [-2.119, 5.03, -1.238], [-1.697, 4.702, 5.036], [-2.853, 2.505, 2.764], [-3.754, 2.275, 5.982], [0.636, -3.817, 4.46], [-2.406, -2.921, 5.485], [-1.416, -2.198, 2.354]]}

**O=C(/C=C/[C@@H](O)c1cccs1)c1ccco1**

0.1275 hartree higher:
{"atoms": ["O", "C", "C", "C", "C", "O", "C", "C", "C", "C", "S", "C", "C", "C", "C", "O", "H", "H", "H", "H", "H", "H", "H", "H", "H", "H"],
 "positions": [[3.096, 4.382, 1.408], [1.682, 2.317, 2.469], [1.096, 0.007, 1.518], [1.861, -0.405, -0.941], [1.255, -2.889, -2.417], [0.152, -4.619, -0.692], [-0.736, -2.477, -4.651], [0.005, -2.891, -7.2], [-2.042, -2.217, -8.667], [-4.052, -1.41, -7.469], [-3.739, -1.489, -4.281], [0.923, 2.832, 5.159], [1.225, 4.927, 6.462], [0.337, 4.432, 9.084], [-0.929, 1.947, 8.681], [-0.069, 0.988, 6.544], [-0.03, -1.516, 2.524], [2.635, 0.973, -2.061], [2.879, -3.751, -3.178], [-0.504, -5.949, -1.66], [1.837, -3.47, -8.065], [-2.093, -2.387, -10.859], [-5.81, -1.058, -8.242], [2.315, 6.73, 6.086], [0.125, 5.662, 10.667], [-1.911, 0.839, 9.977]]}

Relaxed:
{"atoms": ["O", "C", "C", "C", "C", "O", "C", "C", "C", "C", "S", "C", "C", "C", "C", "O", "H", "H", "H", "H", "H", "H", "H", "H", "H", "H"],
 "positions": [[2.904, 4.141, 1.271], [1.777, 2.504, 2.439], [1.123, 0.011, 1.342], [1.71, -0.479, -1.061], [1.147, -2.912, -2.384], [0.095, -4.63, -0.618], [-0.553, -2.494, -4.617], [-0.001, -2.877, -7.112], [-2.049, -2.264, -8.741], [-4.115, -1.438, -7.434], [-3.587, -1.378, -4.244], [1.022, 2.979, 5.065], [1.39, 5.026, 6.584], [0.251, 4.429, 8.945], [-0.726, 2.066, 8.68], [-0.279, 1.149, 6.341], [0.187, -1.375, 2.508], [2.644, 0.965, -2.174], [2.933, -3.653, -3.135], [-0.559, -6.042, -1.551], [1.812, -3.565, -7.75], [-1.995, -2.438, -10.771], [-5.922, -0.868, -8.176], [2.366, 6.724, 6.041], [0.165, 5.583, 10.614], [-1.747, 0.839, 9.935]]}

**O=C(/C=C/[N+](=O)[O-])OCCCO**

0.1927 hartree higher:
{"atoms": ["O", "C", "C", "C", "N", "O", "O", "O", "C", "C", "C", "O", "H", "H", "H", "H", "H", "H", "H", "H", "H"],
 "positions": [[-1.883, 3.018, 0.333], [0.393, 2.126, 0.378], [2.196, 2.127, 2.506], [1.71, 3.753, 4.437], [3.388, 4.138, 6.345], [2.987, 5.614, 8.443], [5.534, 2.65, 6.355], [1.033, 0.233, -1.105], [-0.614, 0.121, -3.408], [-2.878, -1.595, -2.549], [-1.939, -4.219, -2.333], [-0.819, -5.252, -4.356], [3.722, 0.867, 2.543], [0.264, 5.066, 4.737], [-1.279, 2.009, -3.81], [0.305, -0.789, -4.937], [-4.171, -1.82, -4.309], [-3.63, -1.015, -1.313], [-0.814, -4.369, -0.667], [-3.422, -5.705, -1.769], [-0.108, -6.676, -4.022]]}

Relaxed:
{"atoms": ["O", "C", "C", "C", "N", "O", "O", "O", "C", "C", "C", "O", "H", "H", "H", "H", "H", "H", "H", "H", "H"],
 "positions": [[-1.661, 3.287, 0.349], [0.246, 2.042, 0.417], [2.145, 2.154, 2.483], [1.774, 3.747, 4.381], [3.594, 3.92, 6.441], [3.09, 5.46, 8.092], [5.457, 2.558, 6.398], [0.965, 0.38, -1.338], [-0.737, 0.092, -3.46], [-2.868, -1.709, -2.824], [-1.942, -4.355, -2.268], [-0.728, -5.264, -4.485], [3.788, 0.95, 2.41], [0.188, 5.008, 4.584], [-1.457, 1.944, -3.977], [0.441, -0.666, -4.956], [-4.145, -1.774, -4.442], [-3.933, -0.984, -1.218], [-0.625, -4.329, -0.677], [-3.542, -5.558, -1.764], [-0.046, -6.907, -4.145]]}